Heats of reaction (computed, isolated molecules, 298.15 K, machine-learned potential, ±1 kcal/mol)

| reaction | type | reaction enthalpy (kcal/mol) | Gibbs energy of reaction (kcal/mol) |
| --- | --- | --- | --- |
| CP(C)C(CCC(F)(F)C1CCCCC1F)c1ccccn1 + methane, C ⇌ CCCC(c1ccccn1)P(C)C + FC(F)C1CCCCC1F | exchange of groups with methane | 7.7 | 3.6 |
| CP(C)C(CCC(F)(F)C1CCCCC1F)c1ccccn1 + nitric acid, O[N+](=O)[O-] ⇌ CP(C)C(CCC(F)(F)C1CCCCC1F)c1cccc([N+](=O)[O-])n1 + water, O | nitration of the aromatic ring with nitric acid | -29.1 | -27.2 |
| CC(=O)ONC(=O)NCc1ccccc1 + methane, C ⇌ CNC(=O)NOC(C)=O + toluene, Cc1ccccc1 | exchange of groups with methane | 4.6 | 0.2 |
| CC(=O)ONC(=O)NCc1ccccc1 + chlorine, ClCl ⇌ CC(=O)ONC(=O)NCc1ccccc1Cl + hydrogen chloride, Cl | chlorination of the aromatic ring | -30.8 | -29.7 |